# Calculated reaction enthalpies from bond strengths (isolated molecules, 298.15 K, bond dissociation enthalpies in kJ/mol, from a machine-learned potential, ±1.9 kJ/mol)

C=COCC(F)F + hydrogen bromide, Br -> FC(F)CBr + vinyl alcohol, C=CO; broken C-O in C=COCC(F)F 273.8, Br-H in hydrogen bromide, Br 364.7; formed C-Br in FC(F)CBr 293.3, O-H in vinyl alcohol, C=CO 357.9; ΔH 638.5 - 651.2 = -12.7 kJ/mol